## Computed enthalpies of isomers (gas phase, 298.15 K)

### C12H13ClO2 (±3 kJ/mol)

| isomer | relative enthalpy (kJ/mol) |
| --- | --- |
| C=C[C@@H](O/C=C\OC)c1ccc(Cl)cc1 | 235 |
| C=C(CO/C=C\OC)c1ccc(Cl)cc1 | 229 |
| C=CO[C@@H](/C=C/c1ccc(Cl)cc1)OC | 189 |
| C#CC[C@@H](O)[C@H](O)Cc1ccc(Cl)cc1 | 179 |
| COc1ccc([C@@H]2CC[C@H](Cl)C2=O)cc1 | 60 |
| O=C(/C=C/CCl)OCCc1ccccc1 | 42 |
| CC(=O)C/C=C(\O)Cc1ccc(Cl)cc1 | 41 |
| O=C(CCCl)C(=O)CCc1ccccc1 | 36 |
| Cc1ccc(CC(=O)C(=O)CCCl)cc1 | 30 |
| O=C(CCl)CCC(=O)Cc1ccccc1 | 21 |
| Cc1ccc(C(=O)CCC(=O)CCl)cc1 | 5 |
| CCC(=O)CCC(=O)c1ccc(Cl)cc1 | 0 |

### C5H8O (±0.7 kJ/mol)

| isomer | relative enthalpy (kJ/mol) |
| --- | --- |
| C[C@@H]1C[C@@H]1C=O | 5 |
| C[C@@H]1C[C@H]1C=O | 0 |

### C13H15FOS (±1.1 kJ/mol)

| isomer | relative enthalpy (kJ/mol) |
| --- | --- |
| C=C[C@@H](S/C=C/COC)c1ccc(F)cc1 | 1 |
| C=C[C@@H](S/C=C\COC)c1ccc(F)cc1 | 0 |

### C15H19N3O2 (±1.3 kJ/mol)

| isomer | relative enthalpy (kJ/mol) |
| --- | --- |
| C#C[C@@]1(C(C)(C)C)Nc2nccnc2CC[C@H]1C(=O)O | 9 |
| C#C[C@@]1(C(C)(C)C)Nc2nccnc2CC[C@@H]1C(=O)O | 0 |